Computed reaction thermochemistry (gas phase, 298.15 K, machine-learned potential, ±0.03 eV)

reaction	type	heat of reaction (eV)
C=CCC(=NO)NC(C)=O + hydrogen bromide (Br) = CC(=O)NC(CC(C)Br)=NO	addition of hydrogen bromide to the C=C bond	-0.802
C=CCC(=NO)NC(C)=O + 1,3-butadiene (C=CC=C) = CC(=O)NC(CC1CC=CCC1)=NO	Diels-Alder reaction with 1,3-butadiene	-1.681